# Effects of one substituent (calculated, isolated molecules, 298.15 K, ±0.6 kcal/mol)

## Bond dissociation enthalpy

substituent: molecule | product | bond dissociation enthalpy (kcal/mol)
trimethylsilyl: C[Si](C)(C)CSCCCl | C[Si](C)(C)C[S] + [CH2]CCl | 70.6
H: CSCCCl | C[S] + [CH2]CCl | 72.5
formyl: O=CCSCCCl | O=CC[S] + [CH2]CCl | 74.2
methoxy: COCSCCCl | COC[S] + [CH2]CCl | 74.3
bromo: ClCCSCBr | [CH2]CCl + [S]CBr | 74.7
methylsulfinyl: CS(=O)CSCCCl | CS(=O)C[S] + [CH2]CCl | 74.7
4-cyanophenyl: N#Cc1ccc(CSCCCl)cc1 | N#Cc1ccc(C[S])cc1 + [CH2]CCl | 75.0
propynyl: CC#CCSCCCl | CC#CC[S] + [CH2]CCl | 75.0
2-furyl: ClCCSCc1ccco1 | [CH2]CCl + [S]Cc1ccco1 | 75.5

vinyl: C=CCNC(=O)OCC(F)(F)F | C=C[CH]NC(=O)OCC(F)(F)F + [H] | 79.9
formyl: O=CCNC(=O)OCC(F)(F)F | O=C[CH]NC(=O)OCC(F)(F)F + [H] | 80.7
acetyl: CC(=O)CNC(=O)OCC(F)(F)F | CC(=O)[CH]NC(=O)OCC(F)(F)F + [H] | 82.3
ethynyl: C#CCNC(=O)OCC(F)(F)F | C#C[CH]NC(=O)OCC(F)(F)F + [H] | 82.6
carboxy: O=C(O)CNC(=O)OCC(F)(F)F | O=C(O)[CH]NC(=O)OCC(F)(F)F + [H] | 84.7
phenyl: O=C(NCc1ccccc1)OCC(F)(F)F | O=C(N[CH]c1ccccc1)OCC(F)(F)F + [H] | 84.7
methoxycarbonyl: COC(=O)CNC(=O)OCC(F)(F)F | COC(=O)[CH]NC(=O)OCC(F)(F)F + [H] | 85.1
carbamoyl: NC(=O)CNC(=O)OCC(F)(F)F | NC(=O)[CH]NC(=O)OCC(F)(F)F + [H] | 85.4
cyano: N#CCNC(=O)OCC(F)(F)F | N#C[CH]NC(=O)OCC(F)(F)F + [H] | 85.6
nitro: O=C(NC[N+](=O)[O-])OCC(F)(F)F | O=C(N[CH][N+](=O)[O-])OCC(F)(F)F + [H] | 90.9
methylthio: CSCNC(=O)OCC(F)(F)F | CS[CH]NC(=O)OCC(F)(F)F + [H] | 92.8
aminomethyl: NCCNC(=O)OCC(F)(F)F | NC[CH]NC(=O)OCC(F)(F)F + [H] | 93.2
cyclopropyl: O=C(NCC1CC1)OCC(F)(F)F | O=C(N[CH]C1CC1)OCC(F)(F)F + [H] | 93.5
mercapto: O=C(NCS)OCC(F)(F)F | O=C(N[CH]S)OCC(F)(F)F + [H] | 93.8
methyl: CCNC(=O)OCC(F)(F)F | C[CH]NC(=O)OCC(F)(F)F + [H] | 94.0
dimethylamino: CN(C)CNC(=O)OCC(F)(F)F | CN(C)[CH]NC(=O)OCC(F)(F)F + [H] | 94.1
acetamido: CC(=O)NCNC(=O)OCC(F)(F)F | CC(=O)N[CH]NC(=O)OCC(F)(F)F + [H] | 94.4
ethyl: CCCNC(=O)OCC(F)(F)F | CC[CH]NC(=O)OCC(F)(F)F + [H] | 94.5
amino: NCNC(=O)OCC(F)(F)F | N[CH]NC(=O)OCC(F)(F)F + [H] | 94.6
hydroxymethyl: O=C(NCCO)OCC(F)(F)F | O=C(N[CH]CO)OCC(F)(F)F + [H] | 94.6
H: CNC(=O)OCC(F)(F)F | [CH2]NC(=O)OCC(F)(F)F + [H] | 94.6
methylsulfonyl: CS(=O)(=O)CNC(=O)OCC(F)(F)F | CS(=O)(=O)[CH]NC(=O)OCC(F)(F)F + [H] | 94.8
chloro: O=C(NCCl)OCC(F)(F)F | O=C(N[CH]Cl)OCC(F)(F)F + [H] | 94.8
hydroxy: O=C(NCO)OCC(F)(F)F | O=C(N[CH]O)OCC(F)(F)F + [H] | 94.9
benzyl: O=C(NCCc1ccccc1)OCC(F)(F)F | O=C(N[CH]Cc1ccccc1)OCC(F)(F)F + [H] | 95.1
isopropyl: CC(C)CNC(=O)OCC(F)(F)F | CC(C)[CH]NC(=O)OCC(F)(F)F + [H] | 95.2
methoxy: COCNC(=O)OCC(F)(F)F | CO[CH]NC(=O)OCC(F)(F)F + [H] | 95.7
tert-butyl: CC(C)(C)CNC(=O)OCC(F)(F)F | CC(C)(C)[CH]NC(=O)OCC(F)(F)F + [H] | 95.9
trifluoromethyl: O=C(NCC(F)(F)F)OCC(F)(F)F | O=C(N[CH]C(F)(F)F)OCC(F)(F)F + [H] | 95.9
bromo: O=C(NCBr)OCC(F)(F)F | O=C(N[CH]Br)OCC(F)(F)F + [H] | 96.9
acetoxy: CC(=O)OCNC(=O)OCC(F)(F)F | CC(=O)O[CH]NC(=O)OCC(F)(F)F + [H] | 99.2
fluoro: O=C(NCF)OCC(F)(F)F | O=C(N[CH]F)OCC(F)(F)F + [H] | 100.2

## Hydrogenation of the C=O bond with [H][H]

substituent: molecule | product | reaction enthalpy (kcal/mol)
chloro: O=C(CCl)COO | OOCC(O)CCl | -18.5
trifluoromethyl: O=C(COO)CC(F)(F)F | OOCC(O)CC(F)(F)F | -18.1
methylsulfonyl: CS(=O)(=O)CC(=O)COO | CS(=O)(=O)CC(O)COO | -17.2
vinyl: C=CCC(=O)COO | C=CCC(O)COO | -16.1
cyclopropyl: O=C(COO)CC1CC1 | OOCC(O)CC1CC1 | -15.6
phenyl: O=C(COO)Cc1ccccc1 | OOCC(O)Cc1ccccc1 | -15.6
H: CC(=O)COO | CC(O)COO | -15.4
isopropyl: CC(C)CC(=O)COO | CC(C)CC(O)COO | -14.2